Bonds broken and formed (calculated, isolated molecules, 298.15 K, bond dissociation enthalpies in kJ/mol, from a machine-learned potential, ±1.8 kJ/mol)

NC(=S)NCCl + C (methane) → CNC(=S)NCCl + [H][H] (hydrogen); broken N-H in NC(=S)NCCl 405, C-H in C (methane) 438; formed N-C in CNC(=S)NCCl 334, H-H in [H][H] (hydrogen) 435; ΔH 843 - 769 = 74 kJ/mol